Enthalpies of isomers, computed (isolated molecules, 298.15 K)

C6H11BO5 (±0.01 eV)

isomer: relative enthalpy (eV)
COC[C@@H]1C(=O)OC[C@@H]1B(O)O: 0.131
COC[C@@H]1C(=O)OC[C@H]1B(O)O: 0.000

C5H7FO2S (±0.018 eV)

O=C(O)CCC(=S)CF: 0.339
CS(=O)(=O)/C=C/C=C/F: 1.854
CS(=O)(=O)[C@@H]1C=C(F)C1: 2.157
CS(=O)(=O)CC#CCF: 2.591
O=C(CF)SC[C@@H]1CO1: 1.743
CS[C@@H]1C[C@@H](F)OC1=O: 0.000

C11H10F2O (±0.01 eV)

O=C[C@@H](/C=C/c1ccccc1)C(F)F: 0.000
O=C[C@@H](/C=C\c1ccccc1)C(F)F: 0.047

C7H9F3 (±0.009 eV)

FC(F)(F)[C@@H]1C[C@@H]1C1CC1: 0.108
FC(F)(F)[C@@H]1C[C@H]1C1CC1: 0.000

C9H12O (±0.009 eV)

C#C[C@@H]1CO[C@H](C2CC2)C1: 0.000
C#C[C@@H]1CO[C@@H](C2CC2)C1: 0.004

C6H9NO4 (±0.009 eV)

COC(=O)C/N=C/CC(=O)O: 0.000
COC(=O)C/N=C\CC(=O)O: 0.105

C7H9NO4 (±0.01 eV)

O=C(/C=C/[N+](=O)[O-])OCC1CC1: 0.000
O=C(/C=C\[N+](=O)[O-])OCC1CC1: 0.180

C6H9NO3 (±0.02 eV)

CC(=O)C/C=N/CC(=O)O: 0.588
CC(=O)C/N=C\OC(C)=O: 0.749
COC(=O)/C=C\NC(C)=O: 0.000
COC(=O)/C=N/CC(C)=O: 1.215
CC(=O)N/C=C\OC(C)=O: 0.230
O=C(O)CC/N=C/[C@@H]1CO1: 1.722